Calculated reaction enthalpies from bond strengths (isolated molecules, 298.15 K, bond dissociation enthalpies in kJ/mol, machine-learned potential, ±2 kJ/mol)

CC(C)(S)CC(F)(F)F + hydrogen chloride, Cl → CC(C)(S)Cl + CC(F)(F)F; broken C-C in CC(C)(S)CC(F)(F)F 348.2, Cl-H in hydrogen chloride, Cl 431.1; formed C-Cl in CC(C)(S)Cl 325.9, C-H in CC(F)(F)F 444.0; ΔH 779.3 - 769.9 = 9.4 kJ/mol

NC(Br)CCc1ccc(F)cc1 + water, O → OCCc1ccc(F)cc1 + NCBr; broken C-C in NC(Br)CCc1ccc(F)cc1 377.6, O-H in water, O 496.4; formed C-O in OCCc1ccc(F)cc1 399.6, C-H in NCBr 407.5; ΔH 874.0 - 807.1 = 66.9 kJ/mol